Conformers (computed, gas phase, atoms numbered as in the SMILES, hydrogens last, machine-learned potential, ±0.4 kJ/mol)

C[C@H]1C[C@@H](S[C@H]2C[C@H](C)[C@@H](O)[C@](O)(NO)C[C@@H]2C#N)C[C@H]1/C=N\O:

| conformer | shape | energy above the lowest (kJ/mol) |
| --- | --- | --- |
| 1 | C3-C4-S5-C6 -55°; C4-S5-C6-C7 174°; C8-C10-O11-H40 82°; C10-C12-O13-H41 -157°; C10-C12-N14-O15 159°; hydrogen bond O11-H···O13 2.03 Å; hydrogen bond O13-H···O15 2.10 Å | 0.0 |
| 2 | C3-C4-S5-C6 -61°; C4-S5-C6-C7 170°; C8-C10-O11-H40 179°; C10-C12-O13-H41 -38°; C10-C12-N14-O15 -179°; hydrogen bond O13-H···O11 2.16 Å | 3.6 |
| 3 | C3-C4-S5-C6 -65°; C4-S5-C6-C7 173°; C8-C10-O11-H40 179°; C10-C12-O13-H41 -38°; C10-C12-N14-O15 -179°; hydrogen bond O13-H···O11 2.16 Å | 5.4 |
| 4 | C3-C4-S5-C6 -172°; C4-S5-C6-C7 102°; C8-C10-O11-H40 -166°; C10-C12-O13-H41 -16°; C10-C12-N14-O15 66°; hydrogen bond O11-H···O15 2.11 Å; hydrogen bond O13-H···O11 1.96 Å | 9.5 |
| 5 | C3-C4-S5-C6 65°; C4-S5-C6-C7 105°; C8-C10-O11-H40 79°; C10-C12-O13-H41 -153°; C10-C12-N14-O15 -67°; hydrogen bond O11-H···O13 2.14 Å | 15.7 |

C[C@H]1C[C@@H](S[C@H]2C[C@@H](C)[C@H](/C=N/O)C2)[C@H](C#N)C[C@](O)(NO)[C@H]1O:

| conformer | shape | energy above the lowest (kJ/mol) |
| --- | --- | --- |
| 1 | C3-C4-S5-C6 53°; C4-S5-C6-C7 62°; C8-C10-C11-N12 118°; C11-N12-O13-H41 -179°; C18-C19-O20-H47 -154°; hydrogen bond O20-H···O22 2.05 Å; hydrogen bond O24-H···O20 2.07 Å | 0.0 |
| 2 | C3-C4-S5-C6 -169°; C4-S5-C6-C7 -83°; C8-C10-C11-N12 113°; C11-N12-O13-H41 -180°; C18-C19-O20-H47 -168°; hydrogen bond O20-H···O22 2.17 Å; hydrogen bond O24-H···O20 2.24 Å | 0.7 |
| 3 | C3-C4-S5-C6 -160°; C4-S5-C6-C7 68°; C8-C10-C11-N12 115°; C11-N12-O13-H41 -179°; C18-C19-O20-H47 -155°; hydrogen bond O24-H···O20 1.99 Å | 8.6 |
| 4 | C3-C4-S5-C6 -131°; C4-S5-C6-C7 69°; C8-C10-C11-N12 -7°; C11-N12-O13-H41 177°; C18-C19-O20-H47 146°; hydrogen bond O20-H···O24 2.10 Å; hydrogen bond O24-H···O22 1.99 Å | 13.4 |
| 5 | C3-C4-S5-C6 -103°; C4-S5-C6-C7 -179°; C8-C10-C11-N12 -111°; C11-N12-O13-H41 178°; C18-C19-O20-H47 109°; hydrogen bond O20-H···O24 1.91 Å | 19.7 |

c1nc2c([nH]1)CC[C@H]1CCCC[C@H]21:

| conformer | shape | energy above the lowest (kJ/mol) |
| --- | --- | --- |
| 1 | C7 on C8 equatorial; C3 on C13 equatorial | 0.0 |
| 2 | differs in other angles | 23.7 |

c1nc2c([nH]1)CC[C@H]1CCCC[C@@H]21:

| conformer | shape | energy above the lowest (kJ/mol) |
| --- | --- | --- |
| 1 | C7 on C8 equatorial; C3 on C13 axial | 0.0 |
| 2 | C7 on C8 axial; C3 on C13 equatorial | 1.8 |
| 3 | differs in other angles | 18.8 |

COc1ccc2nc(C(F)(F)F)ncc2c1:

| conformer | shape | energy above the lowest (kJ/mol) |
| --- | --- | --- |
| 1 | C1-O2-C3-C4 180°; N7-C8-C9-F10 -121° | 0.0 |
| 2 | C1-O2-C3-C4 2°; N7-C8-C9-F10 0° | 7.4 |

CC(=O)C[C@](N)(C#N)c1ccc(C(F)(F)F)cc1:

| conformer | shape | energy above the lowest (kJ/mol) |
| --- | --- | --- |
| 1 | C1-C2-C4-C5 168°; C2-C4-C5-N6 62°; C4-C5-N6-H24 178°; C4-C5-C9-C10 -80°; C11-C12-C13-F14 53°; hydrogen bond N6-H···O3 2.14 Å | 0.0 |
| 2 | C1-C2-C4-C5 167°; C2-C4-C5-N6 62°; C4-C5-N6-H24 179°; C4-C5-C9-C10 -81°; C11-C12-C13-F14 -53°; hydrogen bond N6-H···O3 2.14 Å | 0.0 |
| 3 | C1-C2-C4-C5 167°; C2-C4-C5-N6 63°; C4-C5-N6-H24 -63°; C4-C5-C9-C10 -81°; C11-C12-C13-F14 -102°; hydrogen bond N6-H···O3 2.14 Å | 0.1 |
| 4 | C1-C2-C4-C5 -162°; C2-C4-C5-N6 -65°; C4-C5-N6-H24 -179°; C4-C5-C9-C10 -104°; C11-C12-C13-F14 -153°; hydrogen bond N6-H···O3 2.14 Å | 10.1 |